Conformers, calculated (isolated molecules, atoms numbered as in the SMILES, hydrogens last, ±0.4 kJ/mol):

CO/C=N\OC(=O)CC(F)F:

| conformer | shape | ΔE (kJ/mol) |
| --- | --- | --- |
| 1 | C1-O2-C3-N4 172°; C3-N4-O5-C6 -78°; N4-O5-C6-O7 6°; O5-C6-C8-C9 -150°; C6-C8-C9-F10 -173° | 0.0 |
| 2 | C1-O2-C3-N4 -179°; C3-N4-O5-C6 175°; N4-O5-C6-O7 -2°; O5-C6-C8-C9 144°; C6-C8-C9-F10 -70° | 0.4 |
| 3 | C1-O2-C3-N4 178°; C3-N4-O5-C6 180°; N4-O5-C6-O7 2°; O5-C6-C8-C9 -156°; C6-C8-C9-F10 72° | 0.5 |
| 4 | C1-O2-C3-N4 179°; C3-N4-O5-C6 -178°; N4-O5-C6-O7 -177°; O5-C6-C8-C9 172°; C6-C8-C9-F10 -75° | 2.3 |
| 5 | C1-O2-C3-N4 180°; C3-N4-O5-C6 180°; N4-O5-C6-O7 1°; O5-C6-C8-C9 45°; C6-C8-C9-F10 62° | 3.0 |

CN(CNc1nnns1)c1ccno1:

| conformer | shape | ΔE (kJ/mol) |
| --- | --- | --- |
| 1 | C1-N2-C3-N4 -87°; N2-C3-N4-C5 81°; C3-N4-C5-N6 10°; C1-N2-C10-C11 -15° | 0.0 |
| 2 | C1-N2-C3-N4 67°; N2-C3-N4-C5 65°; C3-N4-C5-N6 156°; C1-N2-C10-C11 -9° | 11.6 |
| 3 | C1-N2-C3-N4 68°; N2-C3-N4-C5 65°; C3-N4-C5-N6 156°; C1-N2-C10-C11 168° | 14.6 |